# Geometry, computed (isolated molecules, Å, at the energy minimum)

## C=C(C)/C(C[Si](C)(C)C)=N/O, C8H17NOSi

28
C8H17NOSi
H -0.503 -2.473 2.039
O 0.669 0.581 -2.685
C 0.275 1.995 1.766
H 0.476 -3.208 -0.718
H -0.713 1.575 1.872
Si -0.879 -1.251 -0.069
H 0.691 2.498 2.627
H 1.352 0.695 -3.350
N 1.234 1.237 -1.580
H 0.183 -2.157 -2.112
H -2.644 -2.987 -0.150
C -0.512 -1.419 1.755
C 0.414 -2.169 -1.047
H -1.307 0.618 -1.584
C -0.900 0.575 -0.573
H 1.396 -1.713 -0.918
C -2.580 -1.935 -0.431
H 2.397 3.250 -0.263
C 0.440 1.229 -0.564
H -1.262 -0.917 2.367
H -2.814 -1.858 -1.493
H -1.589 1.109 0.082
C 0.981 1.908 0.630
H -3.350 -1.395 0.122
H 2.633 2.966 1.471
H 0.461 -0.995 2.006
C 2.356 2.502 0.527
H 3.091 1.739 0.274

Rotational constants (GHz): 1.261, 0.687, 0.538

## C=C(C)/C(C[Si](C)(C)C)=N\O, C8H17NOSi

28
C8H17NOSi
H 3.566 -0.214 -1.041
H -1.186 -1.952 -0.506
C 0.640 -1.342 0.370
H 3.190 0.943 0.990
N 0.377 -2.136 1.343
H -3.522 -0.415 -1.319
C -1.873 0.779 1.234
Si -1.352 0.497 -0.535
H -0.802 2.839 -1.091
H 1.500 1.086 1.492
H -2.425 1.715 1.333
C 1.914 -0.585 0.211
H -2.568 0.186 -2.675
C -0.259 1.892 -1.125
H -3.417 1.318 -1.626
H 1.117 -2.882 2.875
H 2.516 -0.145 2.221
C -0.447 -1.160 -0.643
H -1.012 0.823 1.902
H -2.515 -0.031 1.583
H 0.059 1.727 -2.156
C 2.309 0.380 1.292
C -2.853 0.384 -1.641
H 0.638 1.999 -0.516
H -0.029 -1.259 -1.648
O 1.456 -2.243 2.245
H 2.339 -1.446 -1.672
C 2.639 -0.754 -0.897

Rotational constants (GHz): 1.352, 0.623, 0.553